Bond lengths and angles (computed, isolated molecules, atoms numbered as in the SMILES, hydrogens last)

**FC(F)(F)Oc1ccc(Oc2ccccc2)s1**

bond,length (Å)
F1-C2,1.330
C2-F3,1.317
C2-F4,1.330
C2-O5,1.357
O5-C6,1.380
C6:C7,1.357
C7:C8,1.426
C8:C9,1.359
C9-O10,1.357
O10-C11,1.385
C11:C12,1.387
C12:C13,1.393
C13:C14,1.388
C14:C15,1.393
C15:C16,1.387
C9:S17,1.734
S17:C6,1.726
C16:C11,1.390

angle,value (degrees)
F1-C2-F3,108.8
F1-C2-F4,107.4
F1-C2-O5,112.2
F3-C2-F4,108.9
F3-C2-O5,107.3
F4-C2-O5,112.2
C2-O5-C6,115.8
O5-C6-C7,126.5
O5-C6-S17,119.8
C7-C6-S17,113.6
C6-C7-C8,111.6
C7-C8-C9,112.1
C8-C9-O10,126.9
C8-C9-S17,113.0

**FC(F)(F)c1ccc(-c2ccc(Cl)cc2)s1**

bond,length (Å)
F1-C2,1.334
C2-F3,1.339
C2-F4,1.339
C2-C5,1.488
C5:C6,1.365
C6:C7,1.417
C7:C8,1.372
C8-C9,1.466
C9:C10,1.397
C10:C11,1.388
C11:C12,1.388
C12-Cl13,1.729
C12:C14,1.389
C14:C15,1.387
C8:S16,1.723
S16:C5,1.715
C15:C9,1.398

angle,value (degrees)
F1-C2-F3,107.7
F1-C2-F4,107.4
F1-C2-C5,110.8
F3-C2-F4,106.5
F3-C2-C5,112.0
F4-C2-C5,112.2
C2-C5-C6,126.6
C2-C5-S16,121.2
C6-C5-S16,112.2
C5-C6-C7,112.1
C6-C7-C8,113.0
C7-C8-C9,128.1
C7-C8-S16,111.1
C9-C8-S16,120.9

**FC(F)(F)c1ccc(-c2ccc([SiH3])s2)cc1**

bond,length (Å)
F1-C2,1.336
C2-F3,1.339
C2-F4,1.342
C2-C5,1.499
C5:C6,1.389
C6:C7,1.388
C7:C8,1.397
C8-C9,1.465
C9:C10,1.373
C10:C11,1.416
C11:C12,1.377
C12-Si13,1.853
C12:S14,1.718
C8:C15,1.400
C15:C16,1.385
C16:C5,1.392
S14:C9,1.721

angle,value (degrees)
F1-C2-F3,107.4
F1-C2-F4,106.9
F1-C2-C5,112.2
F3-C2-F4,106.6
F3-C2-C5,111.8
F4-C2-C5,111.6
C2-C5-C6,120.6
C2-C5-C16,119.2
C6-C5-C16,120.2
C5-C6-C7,119.8
C6-C7-C8,120.8
C7-C8-C9,121.2
C7-C8-C15,118.7
C9-C8-C15,120.1

**FC(F)(F)c1ccc(C2CC2)s1**

bond,length (Å)
F1-C2,1.335
C2-F3,1.339
C2-F4,1.340
C2-C5,1.488
C5:C6,1.364
C6:C7,1.420
C7:C8,1.368
C8-C9,1.478
C9-C10,1.503
C10-C11,1.501
C8:S12,1.724
S12:C5,1.716
C11-C9,1.508

angle,value (degrees)
F1-C2-F3,107.6
F1-C2-F4,107.3
F1-C2-C5,110.9
F3-C2-F4,106.4
F3-C2-C5,112.0
F4-C2-C5,112.3
C2-C5-C6,126.6
C2-C5-S12,121.4
C6-C5-S12,112.1
C5-C6-C7,112.0
C6-C7-C8,113.1
C7-C8-C9,128.8
C7-C8-S12,111.0
C9-C8-S12,120.1